# Electron affinities of radicals (computed, isolated molecules, 298.15 K, from a machine-learned potential, ±2 kJ/mol)

radical	anion	electron affinity (kJ/mol)
Cc1ccc([C]2C=CC=CC2=O)cc1	Cc1ccc(-[c-]2ccccc2=O)cc1	235
CCc1cccc2cc(C([O])=O)[nH]c12	CCc1cccc2cc(C(=O)[O-])[nH]c12	381
CCc1cccc2c1[N]C(C(=O)O)=C2	CCc1cccc2cc(C(=O)O)[n-]c12	309
CC(C)(C)Sc1cnc(F)c([CH]C(=O)O)n1	CC(C)(C)Sc1cnc(F)c([CH-]C(=O)O)n1	319
CC(C)(C)Sc1cnc(F)c(CC([O])=O)n1	CC(C)(C)Sc1cnc(F)c(CC(=O)[O-])n1	386
[NH]Cc1cc(C(F)(F)F)n[nH]1	[NH-]Cc1cc(C(F)(F)F)n[nH]1	175
NCC1=CC(C(F)(F)F)=N[N]1	NCc1cc(C(F)(F)F)n[n-]1	352
[C]#Cc1ccc2cccc(C(F)(F)F)c2c1	[C-]#Cc1ccc2cccc(C(F)(F)F)c2c1	334
NNC1CCC[C]1C(=O)O	NNC1CCC[C-]1C(=O)O	183
NNC1CCCC1C([O])=O	NNC1CCCC1C(=O)[O-]	350
[CH2]C(=O)NCC(C(=O)NCC#N)C(C)C	[CH2-]C(=O)NCC(C(=O)NCC#N)C(C)C	224
CC(=O)[N]CC(C(=O)NCC#N)C(C)C	CC(=O)[N-]CC(C(=O)NCC#N)C(C)C	340
CC(=O)NC[C](C(=O)NCC#N)C(C)C	CC(=O)NC[C-](C(=O)NCC#N)C(C)C	201
CC(=O)NCC(C(=O)[N]CC#N)C(C)C	CC(=O)NCC(C(=O)[N-]CC#N)C(C)C	358
CC(=O)NCC(C(=O)N[CH]C#N)C(C)C	CC(=O)NCC(C(=O)N[CH-]C#N)C(C)C	178
[C]#CCNC(=S)NCC(=O)O	[C-]#CCNC(=S)NCC(=O)O	386
C#CC[N]C(=S)NCC(=O)O	C#CC[N-]C(=S)NCC(=O)O	339
C#CCNC(=S)[N]CC(=O)O	C#CCNC(=S)[N-]CC(=O)O	353
C#CCNC(=S)N[CH]C(=O)O	C#CCNC(=S)N[CH-]C(=O)O	222
C#CCNC(=S)NCC([O])=O	C#CCNC(=S)NCC(=O)[O-]	432
O=C([N]CCc1ccccc1)c1cccc(O)c1	O=C([N-]CCc1ccccc1)c1cccc(O)c1	304
[O]c1cccc(C(=O)NCCc2ccccc2)c1	O=C(NCCc1ccccc1)c1cccc([O-])c1	250